**Proton affinities (calculated, isolated molecules, 298.15 K, machine-learned potential, ±0.5 kcal/mol)**

NCC1CCC(F)CC1:

ion formed: atom; proton affinity (kcal/mol)
[NH3+]CC1CCC(F)CC1: N; 221.4

O=C(O)CC(=O)Cc1cccs1:

O=C(O)CC(=[OH+])Cc1cccs1: O; 205.7